Electron affinities of radicals, calculated (isolated molecules, 298.15 K, ±0.02 eV)

| radical | anion | electron affinity (eV) |
| --- | --- | --- |
| ON=CC1CCC[N]C1 | ON=CC1CCC[N-]C1 | 1.064 |
| [O]N=CC1CCCCCC1 | [O-]N=CC1CCCCCC1 | 1.507 |
| [O]N=CC1CCCNC1 | [O-]N=CC1CCCNC1 | 1.532 |
| [O]N=CC1CCCCO1 | [O-]N=CC1CCCCO1 | 1.625 |
| [O]N=CC1CCCN1 | [O-]N=CC1CCCN1 | 1.626 |
| [O]N=CC1CCCO1 | [O-]N=CC1CCCO1 | 1.627 |
| [O]N=CC1CCCCS1 | [O-]N=CC1CCCCS1 | 1.755 |
| [O]N=CC1CCCC1O | [O-]N=CC1CCCC1O | 1.928 |
| [O]C1CCCC1C=NO | [O-]C1CCCC1C=NO | 2.297 |